Calculated positions (Å), relaxed molecules. Atoms in the order of the SMILES, hydrogens last

OC(O)(CCCl)C1CC1

20
OC(O)(CCCl)C1CC1
O 0.747 0.975 1.316
C 0.059 0.189 0.360
O -1.303 0.096 0.688
C 0.762 -1.167 0.359
C 1.008 -1.775 1.723
Cl -0.505 -2.331 2.523
C 0.146 0.831 -1.002
C -0.858 0.506 -2.065
C -0.867 1.862 -1.414
H 0.349 1.849 1.289
H -1.386 -0.475 1.459
H 1.743 -1.026 -0.100
H 0.195 -1.850 -0.273
H 1.633 -2.658 1.646
H 1.460 -1.057 2.398
H 1.165 1.000 -1.319
H -1.656 -0.164 -1.789
H -0.506 0.430 -3.082
H -0.512 2.704 -1.988
H -1.675 2.064 -0.729

Bonds of each atom but hydrogen, with their lengths:
O1: C2 1.416, H10 0.961
C2: O1 1.416, O3 1.404, C4 1.527, C7 1.508
O3: C2 1.404, H11 0.963
C4: C2 1.527, C5 1.513, H12 1.092, H13 1.090
C5: C4 1.513, Cl6 1.800, H14 1.085, H15 1.084
Cl6: C5 1.800
C7: C2 1.508, C8 1.498, C9 1.503, H16 1.080
C8: C7 1.498, C9 1.504, H17 1.078, H18 1.079
C9: C7 1.503, C8 1.504, H19 1.079, H20 1.078

CC(=O)OC1=C[C@@H]1c1ccc(C#N)cc1

24
CC(=O)OC1=C[C@@H]1c1ccc(C#N)cc1
C -1.410 2.646 -3.494
C -1.943 1.801 -2.384
O -2.971 1.937 -1.794
O -1.049 0.779 -2.106
C -1.405 -0.055 -1.113
C -2.220 -0.453 -0.196
C -0.909 -1.235 -0.380
C 0.198 -1.110 0.621
C -0.023 -1.424 1.962
C 0.996 -1.315 2.895
C 2.259 -0.883 2.489
C 3.317 -0.760 3.450
N 4.169 -0.658 4.230
C 2.495 -0.567 1.150
C 1.466 -0.684 0.227
H -0.444 3.057 -3.208
H -2.111 3.445 -3.705
H -1.259 2.032 -4.379
H -3.136 -0.377 0.353
H -0.956 -2.209 -0.866
H -1.007 -1.750 2.275
H 0.821 -1.556 3.934
H 3.476 -0.228 0.846
H 1.645 -0.434 -0.811

Bonds of each atom but hydrogen, with their lengths:
C1: C2 1.493, H16 1.088, H17 1.084, H18 1.088
C2: C1 1.493, O3 1.193, O4 1.386
O3: C2 1.193
O4: C2 1.386, C5 1.345
C5: O4 1.345, C6 1.290, C7 1.475
C6: C5 1.290, C7 1.538, H19 1.071
C7: C5 1.475, C6 1.538, C8 1.498, H20 1.090
C8: C7 1.498, C9 1.395, C15 1.394
C9: C8 1.395, C10 1.386, H21 1.083
C10: C9 1.386, C11 1.395, H22 1.081
C11: C10 1.395, C12 1.435, C14 1.396
C12: C11 1.435, N13 1.160
N13: C12 1.160
C14: C11 1.396, C15 1.387, H23 1.082
C15: C8 1.394, C14 1.387, H24 1.083

CC(C)(C)CC(=O)[C@@H](O)c1ccco1

30
CC(C)(C)CC(=O)[C@@H](O)c1ccco1
C -0.722 -0.342 1.361
C -0.093 1.050 1.349
C -1.195 2.101 1.470
C 0.868 1.194 2.527
C 0.632 1.305 0.010
C 1.612 0.241 -0.406
O 2.549 -0.118 0.275
C 1.436 -0.407 -1.787
O 2.492 -1.287 -2.027
C 0.134 -1.138 -1.868
C -0.188 -2.442 -1.689
C -1.606 -2.529 -1.879
C -2.028 -1.273 -2.159
O -0.977 -0.405 -2.161
H -1.290 -0.484 2.281
H 0.038 -1.123 1.315
H -1.402 -0.478 0.520
H -1.918 2.003 0.659
H -1.726 1.985 2.415
H -0.779 3.109 1.436
H 0.327 1.048 3.463
H 1.311 2.191 2.544
H 1.675 0.467 2.474
H 1.197 2.238 0.086
H -0.108 1.431 -0.781
H 1.424 0.405 -2.525
H 3.039 -1.247 -1.228
H 0.504 -3.233 -1.469
H -2.221 -3.409 -1.823
H -2.988 -0.847 -2.383

Bonds of each atom but hydrogen, with their lengths:
C1: C2 1.528, H15 1.090, H16 1.091, H17 1.090
C2: C1 1.528, C3 1.528, C4 1.527, C5 1.544
C3: C2 1.528, H18 1.091, H19 1.090, H20 1.091
C4: C2 1.527, H21 1.091, H22 1.091, H23 1.087
C5: C2 1.544, C6 1.505, H24 1.093, H25 1.090
C6: C5 1.505, O7 1.213, C8 1.536
O7: C6 1.213
C8: C6 1.536, O9 1.395, C10 1.495, H26 1.097
O9: C8 1.395, H27 0.969
C10: C8 1.495, C11 1.355, O14 1.363
C11: C10 1.355, C12 1.433, H28 1.074
C12: C11 1.433, C13 1.354, H29 1.075
C13: C12 1.354, O14 1.363, H30 1.074
O14: C10 1.363, C13 1.363

C8 [C@@H]: H26, O9, C10 clockwise seen from C6

O=C(OC[SiH3])OCc1cccs1

22
O=C(OC[SiH3])OCc1cccs1
O -0.242 -1.543 -0.753
C -0.582 -0.403 -0.937
O -1.835 0.053 -0.903
C -2.821 -0.954 -0.602
Si -4.496 -0.100 -0.520
O 0.223 0.622 -1.213
C 1.625 0.279 -1.243
C 2.246 0.291 0.111
C 3.032 1.283 0.632
C 3.489 0.998 1.945
C 3.036 -0.210 2.392
S 2.060 -1.001 1.232
H -2.798 -1.727 -1.371
H -2.569 -1.437 0.343
H -4.813 0.514 -1.820
H -4.483 0.930 0.531
H -5.501 -1.132 -0.196
H 1.738 -0.684 -1.734
H 2.078 1.058 -1.849
H 3.273 2.184 0.085
H 4.119 1.652 2.526
H 3.220 -0.674 3.347

Bonds of each atom but hydrogen, with their lengths:
O1: C2 1.204
C2: O1 1.204, O3 1.334, O6 1.332
O3: C2 1.334, C4 1.441
C4: O3 1.441, Si5 1.882, H13 1.091, H14 1.091
Si5: C4 1.882, H15 1.472, H16 1.472, H17 1.476
O6: C2 1.332, C7 1.444
C7: O6 1.444, C8 1.490, H18 1.087, H19 1.086
C8: C7 1.490, C9 1.369, S12 1.721
C9: C8 1.369, C10 1.419, H20 1.081
C10: C9 1.419, C11 1.365, H21 1.078
C11: C10 1.365, S12 1.710, H22 1.078
S12: C8 1.721, C11 1.710